## Computed electron affinities of radicals (gas phase, 298.15 K, ±0.5 kcal/mol)

radical: anion; electron affinity (kcal/mol)
- CCc1cccc(N[CH]C(N)=O)c1: CCc1cccc(N[CH-]C(N)=O)c1; 27.8
- CCc1cccc(NCC[NH])c1: CCc1cccc(NCC[NH-])c1; 31.7
- CCc1cccc([N]CCN)c1: CCc1cccc([N-]CCN)c1; 41.8
- CCc1cccc([N]CCO)c1: CCc1cccc([N-]CCO)c1; 45.3
- CCc1cccc([N]CC(N)=O)c1: CCc1cccc([N-]CC(N)=O)c1; 48.5
- CCc1cccc(NCC[O])c1: CCc1cccc(NCC[O-])c1; 56.6
- CCc1cccc(NCC([NH])=O)c1: CCc1cccc(NCC([NH-])=O)c1; 78.1